**Conformers, calculated (isolated molecules, atoms numbered as in the SMILES, hydrogens last, machine-learned potential, ±0.004 eV)**

F/C=C/OCCl:

conformer	shape	ΔE (eV)
1	C2-C3-O4-C5 9°; C3-O4-C5-Cl6 -76°	0.000
2	C2-C3-O4-C5 -138°; C3-O4-C5-Cl6 -70°	0.013
3	C2-C3-O4-C5 0°; C3-O4-C5-Cl6 180°	0.119
4	C2-C3-O4-C5 133°; C3-O4-C5-Cl6 168°	0.159

F/C=C\OCCl:

conformer	shape	ΔE (eV)
1	C2-C3-O4-C5 -158°; C3-O4-C5-Cl6 -70°	0.000
2	C2-C3-O4-C5 -16°; C3-O4-C5-Cl6 -69°	0.029
3	C2-C3-O4-C5 0°; C3-O4-C5-Cl6 180°	0.118
4	C2-C3-O4-C5 151°; C3-O4-C5-Cl6 162°	0.167